## Computed effects of one substituent (gas phase, 298.15 K, from a machine-learned potential, ±0.5 kcal/mol)

### Bond dissociation enthalpy

substituent: molecule | product | bond dissociation enthalpy (kcal/mol)
azido: [N-]=[N+]=Nc1ccc(C2CC2)cc1 | [N-]=[N+]=Nc1[c]cc(C2CC2)cc1 + [H] | 113.6
propynyl: CC#Cc1ccc(C2CC2)cc1 | CC#Cc1[c]cc(C2CC2)cc1 + [H] | 113.5
hydroxy: Oc1ccc(C2CC2)cc1 | Oc1[c]cc(C2CC2)cc1 + [H] | 113.1
methylsulfinyl: CS(=O)c1ccc(C2CC2)cc1 | CS(=O)c1[c]cc(C2CC2)cc1 + [H] | 112.5
phenoxy: c1ccc(Oc2ccc(C3CC3)cc2)cc1 | [c]1cc(C2CC2)ccc1Oc1ccccc1 + [H] | 113.5
cyclopropyl: c1cc(C2CC2)ccc1C1CC1 | [c]1cc(C2CC2)ccc1C1CC1 + [H] | 111.8
amino: Nc1ccc(C2CC2)cc1 | Nc1[c]cc(C2CC2)cc1 + [H] | 112.9
dimethylamino: CN(C)c1ccc(C2CC2)cc1 | CN(C)c1[c]cc(C2CC2)cc1 + [H] | 111.0
formyl: O=Cc1ccc(C2CC2)cc1 | O=Cc1[c]cc(C2CC2)cc1 + [H] | 113.2
tert-butyl: CC(C)(C)c1ccc(C2CC2)cc1 | CC(C)(C)c1[c]cc(C2CC2)cc1 + [H] | 111.2
trimethylsilyl: C[Si](C)(C)c1ccc(C2CC2)cc1 | C[Si](C)(C)c1[c]cc(C2CC2)cc1 + [H] | 110.8
carboxymethyl: O=C(O)Cc1ccc(C2CC2)cc1 | O=C(O)Cc1[c]cc(C2CC2)cc1 + [H] | 113.0
methoxy: COc1ccc(C2CC2)cc1 | COc1[c]cc(C2CC2)cc1 + [H] | 112.4
dimethylphosphoryl: CP(C)(=O)c1ccc(C2CC2)cc1 | CP(C)(=O)c1[c]cc(C2CC2)cc1 + [H] | 111.3
carbamoyl: NC(=O)c1ccc(C2CC2)cc1 | NC(=O)c1[c]cc(C2CC2)cc1 + [H] | 110.6
hydroperoxy: OOc1ccc(C2CC2)cc1 | OOc1[c]cc(C2CC2)cc1 + [H] | 114.5

substituent: molecule | product | bond dissociation enthalpy (kcal/mol)
cyclobutyl: O=c1ccn(C2CCC2)cc1 | O=c1[c]cn(C2CCC2)cc1 + [H] | 115.5
2-furyl: O=c1ccn(-c2ccco2)cc1 | O=c1[c]cn(-c2ccco2)cc1 + [H] | 116.0
carbamoyl: NC(=O)n1ccc(=O)cc1 | NC(=O)n1c[c]c(=O)cc1 + [H] | 115.9
carboxy: O=C(O)n1ccc(=O)cc1 | O=C(O)n1c[c]c(=O)cc1 + [H] | 116.1
methylsulfonyl: CS(=O)(=O)n1ccc(=O)cc1 | CS(=O)(=O)n1c[c]c(=O)cc1 + [H] | 116.0
oxiranyl: O=c1ccn(C2CO2)cc1 | O=c1[c]cn(C2CO2)cc1 + [H] | 115.9
2-hydroxyethyl: O=c1ccn(CCO)cc1 | O=c1[c]cn(CCO)cc1 + [H] | 115.8
4-aminophenyl: Nc1ccc(-n2ccc(=O)cc2)cc1 | Nc1ccc(-n2c[c]c(=O)cc2)cc1 + [H] | 115.6
isopropyl: CC(C)n1ccc(=O)cc1 | CC(C)n1c[c]c(=O)cc1 + [H] | 115.5
nitro: O=c1ccn([N+](=O)[O-])cc1 | O=c1[c]cn([N+](=O)[O-])cc1 + [H] | 116.4
dimethylphosphino: CP(C)n1ccc(=O)cc1 | CP(C)n1c[c]c(=O)cc1 + [H] | 115.2
difluoromethyl: O=c1ccn(C(F)F)cc1 | O=c1[c]cn(C(F)F)cc1 + [H] | 116.2
benzyl: O=c1ccn(Cc2ccccc2)cc1 | O=c1[c]cn(Cc2ccccc2)cc1 + [H] | 115.7
phenyl: O=c1ccn(-c2ccccc2)cc1 | O=c1[c]cn(-c2ccccc2)cc1 + [H] | 115.7
isopropenyl: C=C(C)n1ccc(=O)cc1 | C=C(C)n1c[c]c(=O)cc1 + [H] | 115.5
4-nitrophenyl: O=c1ccn(-c2ccc([N+](=O)[O-])cc2)cc1 | O=c1[c]cn(-c2ccc([N+](=O)[O-])cc2)cc1 + [H] | 116.0
ethyl: CCn1ccc(=O)cc1 | CCn1c[c]c(=O)cc1 + [H] | 115.6
trifluoromethyl: O=c1ccn(C(F)(F)F)cc1 | O=c1[c]cn(C(F)(F)F)cc1 + [H] | 116.3
2-thienyl: O=c1ccn(-c2cccs2)cc1 | O=c1[c]cn(-c2cccs2)cc1 + [H] | 115.8
phenoxy: O=c1ccn(Oc2ccccc2)cc1 | O=c1[c]cn(Oc2ccccc2)cc1 + [H] | 115.9

### Proton affinity

substituent: molecule | product | proton affinity (kcal/mol)
cyclopropyl: CS(=O)(=O)CC(=O)c1cccc(C2CC2)c1 | CS(=O)(=O)CC(=[OH+])c1cccc(C2CC2)c1 | 208.6
formyl: CS(=O)(=O)CC(=O)c1cccc(C=O)c1 | CS(=O)(=O)CC(=[OH+])c1cccc(C=O)c1 | 195.3
hydroxymethyl: CS(=O)(=O)CC(=O)c1cccc(CO)c1 | CS(=O)(=O)CC(=[OH+])c1cccc(CO)c1 | 208.7
carbamoyl: CS(=O)(=O)CC(=O)c1cccc(C(N)=O)c1 | CS(=O)(=O)CC(=[OH+])c1cccc(C(N)=O)c1 | 203.9
fluoro: CS(=O)(=O)CC(=O)c1cccc(F)c1 | CS(=O)(=O)CC(=[OH+])c1cccc(F)c1 | 202.0
chloro: CS(=O)(=O)CC(=O)c1cccc(Cl)c1 | CS(=O)(=O)CC(=[OH+])c1cccc(Cl)c1 | 195.6
nitro: CS(=O)(=O)CC(=O)c1cccc([N+](=O)[O-])c1 | CS(=O)(=O)CC(=[OH+])c1cccc([N+](=O)[O-])c1 | 197.4
acetyl: CC(=O)c1cccc(C(=O)CS(C)(=O)=O)c1 | CC(=O)c1cccc(C(=[OH+])CS(C)(=O)=O)c1 | 204.4
methoxycarbonyl: COC(=O)c1cccc(C(=O)CS(C)(=O)=O)c1 | COC(=O)c1cccc(C(=[OH+])CS(C)(=O)=O)c1 | 205.5
tert-butyl: CC(C)(C)c1cccc(C(=O)CS(C)(=O)=O)c1 | CC(C)(C)c1cccc(C(=[OH+])CS(C)(=O)=O)c1 | 208.3
methylthio: CSc1cccc(C(=O)CS(C)(=O)=O)c1 | CSc1cccc(C(=[OH+])CS(C)(=O)=O)c1 | 206.1
H: CS(=O)(=O)CC(=O)c1ccccc1 | CS(=O)(=O)CC(=[OH+])c1ccccc1 | 205.6
trifluoromethyl: CS(=O)(=O)CC(=O)c1cccc(C(F)(F)F)c1 | CS(=O)(=O)CC(=[OH+])c1cccc(C(F)(F)F)c1 | 193.2
methylsulfonyl: CS(=O)(=O)CC(=O)c1cccc(S(C)(=O)=O)c1 | CS(=O)(=O)CC(=[OH+])c1cccc(S(C)(=O)=O)c1 | 200.2
ethynyl: C#Cc1cccc(C(=O)CS(C)(=O)=O)c1 | C#Cc1cccc(C(=[OH+])CS(C)(=O)=O)c1 | 204.5
dimethylamino: CN(C)c1cccc(C(=O)CS(C)(=O)=O)c1 | CN(C)c1cccc(C(=[OH+])CS(C)(=O)=O)c1 | 212.0
amino: CS(=O)(=O)CC(=O)c1cccc(N)c1 | CS(=O)(=O)CC(=[OH+])c1cccc(N)c1 | 209.2
aminomethyl: CS(=O)(=O)CC(=O)c1cccc(CN)c1 | CS(=O)(=O)CC(=[OH+])c1cccc(CN)c1 | 209.9
acetamido: CC(=O)Nc1cccc(C(=O)CS(C)(=O)=O)c1 | CC(=O)Nc1cccc(C(=[OH+])CS(C)(=O)=O)c1 | 209.7
methoxy: COc1cccc(C(=O)CS(C)(=O)=O)c1 | COc1cccc(C(=[OH+])CS(C)(=O)=O)c1 | 201.0